**Enthalpies of isomers, calculated (isolated molecules, 298.15 K)**

C2H3Cl2NO2 (±0.014 eV)

| isomer | ΔH relative to the lowest isomer listed (eV) |
| --- | --- |
| O=[N+]([O-])CC(Cl)Cl | 2.289 |
| O=C(O)N(Cl)CCl | 0.000 |

C8H12ClFN2O (±0.01 eV)

| isomer | ΔH relative to the lowest isomer listed (eV) |
| --- | --- |
| CN1[C@@H](F)C[C@H]2N[C@@H](C(=O)Cl)C[C@@H]21 | 0.687 |
| CN1[C@@H](F)C[C@H]2N[C@H](C(=O)Cl)C[C@@H]21 | 0.624 |
| CN1[C@@H](F)C[C@@H]2N[C@H](C(=O)Cl)C[C@@H]21 | 0.028 |
| CN1[C@@H](F)C[C@@H]2N[C@@H](C(=O)Cl)C[C@@H]21 | 0.000 |

C9H18NOP (±0.02 eV)

| isomer | ΔH relative to the lowest isomer listed (eV) |
| --- | --- |
| C=C[C@@H](COC)N/C=C/P(C)C | 1.914 |
| CP(C)[C@@]12CC[C@@H]1CO[C@H](N)C2 | 0.961 |
| C=C(C)CC(=O)N(C)CP(C)C | 0.506 |
| CP(C)[C@@H]1NC(=O)[C@H]1C(C)(C)C | 0.134 |
| CP(C)[C@@H]1C(=O)N[C@H]1C(C)(C)C | 0.000 |

C20H20N2O (±0.014 eV)

| isomer | ΔH relative to the lowest isomer listed (eV) |
| --- | --- |
| C[C@@H]1[C@@H]2CCC[C@@H](C#N)[C@@]12NC(=O)c1ccc2ccccc2c1 | 1.349 |
| C[C@@H]1[C@@H]2CCC[C@@H](C#N)[C@]12NC(=O)c1ccc2ccccc2c1 | 0.164 |
| C[C@@H]1[C@H]2CCC[C@@H](C#N)[C@@]12NC(=O)c1ccc2ccccc2c1 | 0.000 |